Heats of reaction (computed, gas phase, 298.15 K, ±0.03 eV)

{"reaction": "NCc1cncnn1 + C -> CN + Cc1cncnn1", "type": "exchange of groups with methane", "heat_of_reaction_ev": 0.172, "gibbs_energy_of_reaction_ev": 0.070}
{"reaction": "NCc1cncnn1 + O[N+](=O)[O-] -> NCc1nncnc1[N+](=O)[O-] + O", "type": "nitration of the aromatic ring with nitric acid", "heat_of_reaction_ev": -1.042, "gibbs_energy_of_reaction_ev": -0.968}
{"reaction": "NCc1cncnn1 + O[N+](=O)[O-] -> NCc1cnc([N+](=O)[O-])nn1 + O", "type": "nitration of the aromatic ring with nitric acid", "heat_of_reaction_ev": -0.979, "gibbs_energy_of_reaction_ev": -0.931}
{"reaction": "NCc1cncnn1 + ClCl -> NCc1nncnc1Cl + Cl", "type": "chlorination of the aromatic ring", "heat_of_reaction_ev": -1.322, "gibbs_energy_of_reaction_ev": -1.302}
{"reaction": "NCc1cncnn1 + ClCl -> NC(Cl)c1cncnn1 + Cl", "type": "chlorination of a saturated carbon", "heat_of_reaction_ev": -1.436, "gibbs_energy_of_reaction_ev": -1.398}
{"reaction": "NCc1cncnn1 + ClCl -> NCc1cnc(Cl)nn1 + Cl", "type": "chlorination of the aromatic ring", "heat_of_reaction_ev": -1.234, "gibbs_energy_of_reaction_ev": -1.210}